Bond dissociation enthalpy by substituent (computed, gas phase, 298.15 K, from a machine-learned potential, ±2 kJ/mol)

substituent	molecule	product	bond dissociation enthalpy (kJ/mol)
methyl	COc1cccc2cc(C)[nH]c12	COc1c[c]cc2cc(C)[nH]c12 + [H]	472
dimethylamino	COc1cccc2cc(N(C)C)[nH]c12	COc1c[c]cc2cc(N(C)C)[nH]c12 + [H]	471
acetoxy	COc1cccc2cc(OC(C)=O)[nH]c12	COc1c[c]cc2cc(OC(C)=O)[nH]c12 + [H]	472
benzyl	COc1cccc2cc(Cc3ccccc3)[nH]c12	COc1c[c]cc2cc(Cc3ccccc3)[nH]c12 + [H]	472
ethynyl	C#Cc1cc2cccc(OC)c2[nH]1	C#Cc1cc2c[c]cc(OC)c2[nH]1 + [H]	472
methylsulfonyl	COc1cccc2cc(S(C)(=O)=O)[nH]c12	COc1c[c]cc2cc(S(C)(=O)=O)[nH]c12 + [H]	473
H	COc1cccc2cc[nH]c12	COc1c[c]cc2cc[nH]c12 + [H]	472
methylthio	COc1cccc2cc(SC)[nH]c12	COc1c[c]cc2cc(SC)[nH]c12 + [H]	472
carboxy	COc1cccc2cc(C(=O)O)[nH]c12	COc1c[c]cc2cc(C(=O)O)[nH]c12 + [H]	472
cyano	COc1cccc2cc(C#N)[nH]c12	COc1c[c]cc2cc(C#N)[nH]c12 + [H]	473
hydroxy	COc1cccc2cc(O)[nH]c12	COc1c[c]cc2cc(O)[nH]c12 + [H]	471
formyl	COc1cccc2cc(C=O)[nH]c12	COc1c[c]cc2cc(C=O)[nH]c12 + [H]	473
amino	COc1cccc2cc(N)[nH]c12	COc1c[c]cc2cc(N)[nH]c12 + [H]	471
methoxy	COc1cc2cccc(OC)c2[nH]1	COc1cc2c[c]cc(OC)c2[nH]1 + [H]	471
isopropyl	COc1cccc2cc(C(C)C)[nH]c12	COc1c[c]cc2cc(C(C)C)[nH]c12 + [H]	472
vinyl	C=Cc1cc2cccc(OC)c2[nH]1	C=Cc1cc2c[c]cc(OC)c2[nH]1 + [H]	472
ethyl	CCc1cc2cccc(OC)c2[nH]1	CCc1cc2c[c]cc(OC)c2[nH]1 + [H]	472
trifluoromethyl	COc1cccc2cc(C(F)(F)F)[nH]c12	COc1c[c]cc2cc(C(F)(F)F)[nH]c12 + [H]	473
acetyl	COc1cccc2cc(C(C)=O)[nH]c12	COc1c[c]cc2cc(C(C)=O)[nH]c12 + [H]	472
acetamido	COc1cccc2cc(NC(C)=O)[nH]c12	COc1c[c]cc2cc(NC(C)=O)[nH]c12 + [H]	471
fluoro	COc1cccc2cc(F)[nH]c12	COc1c[c]cc2cc(F)[nH]c12 + [H]	472
aminomethyl	COc1cccc2cc(CN)[nH]c12	COc1c[c]cc2cc(CN)[nH]c12 + [H]	471
tert-butyl	COc1cccc2cc(C(C)(C)C)[nH]c12	COc1c[c]cc2cc(C(C)(C)C)[nH]c12 + [H]	472
mercapto	COc1cccc2cc(S)[nH]c12	COc1c[c]cc2cc(S)[nH]c12 + [H]	472
methoxycarbonyl	COC(=O)c1cc2cccc(OC)c2[nH]1	COC(=O)c1cc2c[c]cc(OC)c2[nH]1 + [H]	472
hydroxymethyl	COc1cccc2cc(CO)[nH]c12	COc1c[c]cc2cc(CO)[nH]c12 + [H]	472
nitro	COc1cccc2cc([N+](=O)[O-])[nH]c12	COc1c[c]cc2cc([N+](=O)[O-])[nH]c12 + [H]	473
cyclopropyl	COc1cccc2cc(C3CC3)[nH]c12	COc1c[c]cc2cc(C3CC3)[nH]c12 + [H]	472
carbamoyl	COc1cccc2cc(C(N)=O)[nH]c12	COc1c[c]cc2cc(C(N)=O)[nH]c12 + [H]	472
bromo	COc1cccc2cc(Br)[nH]c12	COc1c[c]cc2cc(Br)[nH]c12 + [H]	472
chloro	COc1cccc2cc(Cl)[nH]c12	COc1c[c]cc2cc(Cl)[nH]c12 + [H]	472
phenyl	COc1cccc2cc(-c3ccccc3)[nH]c12	COc1c[c]cc2cc(-c3ccccc3)[nH]c12 + [H]	472